## Conformers of C=C(CO/C=C/C1CCC1)CC(C)=O, computed (gas phase, atoms numbered as in the SMILES, hydrogens last, ±0.4 kJ/mol)

conformer: shape | relative energy (kJ/mol)
- 1: C1-C2-C3-O4 -12°; C2-C3-O4-C5 -80°; C3-O4-C5-C6 1°; C5-C6-C7-C8 -128°; C1-C2-C11-C12 101° | 0.0
- 2: C1-C2-C3-O4 135°; C2-C3-O4-C5 179°; C3-O4-C5-C6 1°; C5-C6-C7-C8 12°; C1-C2-C11-C12 120° | 2.1
- 3: C1-C2-C3-O4 119°; C2-C3-O4-C5 178°; C3-O4-C5-C6 1°; C5-C6-C7-C8 127°; C1-C2-C11-C12 103° | 2.3
- 4: C1-C2-C3-O4 -123°; C2-C3-O4-C5 -176°; C3-O4-C5-C6 -2°; C5-C6-C7-C8 -128°; C1-C2-C11-C12 54° | 3.0